## Enthalpies of isomers (calculated, isolated molecules, 298.15 K)

### C9H18ClF2NOSSi (±1.1 kJ/mol)

isomer: relative enthalpy (kJ/mol)
C[Si](C)(C)N[C@H](F)[C@@H]1SC[C@H](O)C[C@]1(F)Cl: 0.0
C[Si](C)(C)N[C@H](F)[C@H]1SC[C@H](O)C[C@]1(F)Cl: 1.2
C[Si](C)(C)N[C@H](F)[C@H]1SC[C@H](O)C[C@@]1(F)Cl: 2.7
C[Si](C)(C)N[C@H](F)[C@H]1SC[C@@H](O)C[C@]1(F)Cl: 6.5

### C5H10OS (±0.7 kJ/mol)

COC/C=C/CS: 0.0
COC/C=C\CS: 5.8

### C11H9ClS (±2 kJ/mol)

CC#CC(=S)Cc1ccc(Cl)cc1: 0.0
C#CCCC(=S)c1ccc(Cl)cc1: 14.3

### C5H5NO4 (±0.8 kJ/mol)

O=CCC(=O)/C=C/[N+](=O)[O-]: 0.0
O=CCC(=O)/C=C\[N+](=O)[O-]: 6.1